# Conformers, calculated (gas phase, atoms numbered as in the SMILES, hydrogens last, ±0.1 kcal/mol)

## C[S@](=O)/C=C\c1cccc(CN)c1

{"conformer": "1", "shape": "C1-S2-C4-C5 -156°; C4-C5-C6-C7 142°; C9-C10-C11-N12 -123°; C10-C11-N12-H24 54°", "delta_e_kcal_per_mol": 0.00}
{"conformer": "2", "shape": "C1-S2-C4-C5 -153°; C4-C5-C6-C7 143°; C9-C10-C11-N12 -42°; C10-C11-N12-H24 175°", "delta_e_kcal_per_mol": 0.52}
{"conformer": "3", "shape": "C1-S2-C4-C5 -152°; C4-C5-C6-C7 -38°; C9-C10-C11-N12 -143°; C10-C11-N12-H24 67°", "delta_e_kcal_per_mol": 0.85}
{"conformer": "4", "shape": "C1-S2-C4-C5 -75°; C4-C5-C6-C7 -17°; C9-C10-C11-N12 143°; C10-C11-N12-H24 -68°", "delta_e_kcal_per_mol": 1.01}

## C[S@](=O)/C=C/c1cccc(O)c1

{"conformer": "1", "shape": "C1-S2-C4-C5 119°; C4-C5-C6-C7 -4°; C9-C10-O11-H21 -179°", "delta_e_kcal_per_mol": 0.00}
{"conformer": "2", "shape": "C1-S2-C4-C5 117°; C4-C5-C6-C7 -14°; C9-C10-O11-H21 -180°", "delta_e_kcal_per_mol": 0.04}
{"conformer": "3", "shape": "C1-S2-C4-C5 119°; C4-C5-C6-C7 -1°; C9-C10-O11-H21 0°", "delta_e_kcal_per_mol": 0.19}
{"conformer": "4", "shape": "C1-S2-C4-C5 116°; C4-C5-C6-C7 -15°; C9-C10-O11-H21 0°", "delta_e_kcal_per_mol": 0.22}
{"conformer": "5", "shape": "C1-S2-C4-C5 -120°; C4-C5-C6-C7 4°; C9-C10-O11-H21 0°", "delta_e_kcal_per_mol": 1.63}

## C[S@](=O)/C=C/c1cccc(S)c1

{"conformer": "1", "shape": "C1-S2-C4-C5 118°; C4-C5-C6-C7 -2°; C9-C10-S11-H21 179°", "delta_e_kcal_per_mol": 0.00}
{"conformer": "2", "shape": "C1-S2-C4-C5 118°; C4-C5-C6-C7 -11°; C9-C10-S11-H21 179°", "delta_e_kcal_per_mol": 0.01}
{"conformer": "3", "shape": "C1-S2-C4-C5 119°; C4-C5-C6-C7 -177°; C9-C10-S11-H21 7°", "delta_e_kcal_per_mol": 0.02}
{"conformer": "4", "shape": "C1-S2-C4-C5 118°; C4-C5-C6-C7 171°; C9-C10-S11-H21 179°", "delta_e_kcal_per_mol": 0.11}
{"conformer": "5", "shape": "C1-S2-C4-C5 117°; C4-C5-C6-C7 -13°; C9-C10-S11-H21 0°", "delta_e_kcal_per_mol": 0.13}

## C[S@](=O)c1cccc(/C=C/C#N)c1

{"conformer": "1", "shape": "C1-S2-C4-C5 -75°; C7-C8-C9-C10 -175°", "delta_e_kcal_per_mol": 0.00}
{"conformer": "2", "shape": "C1-S2-C4-C5 -77°; C7-C8-C9-C10 9°", "delta_e_kcal_per_mol": 0.47}
{"conformer": "3", "shape": "C1-S2-C4-C5 105°; C7-C8-C9-C10 -5°", "delta_e_kcal_per_mol": 0.57}
{"conformer": "4", "shape": "C1-S2-C4-C5 105°; C7-C8-C9-C10 -177°", "delta_e_kcal_per_mol": 0.64}

## C[S@](=O)c1cccc(/C=C\C#N)c1

{"conformer": "1", "shape": "C1-S2-C4-C5 113°; C7-C8-C9-C10 -154°", "delta_e_kcal_per_mol": 0.00}
{"conformer": "2", "shape": "C1-S2-C4-C5 -77°; C7-C8-C9-C10 4°", "delta_e_kcal_per_mol": 0.66}
{"conformer": "3", "shape": "C1-S2-C4-C5 -98°; C7-C8-C9-C10 144°", "delta_e_kcal_per_mol": 1.72}

## C[S@](=O)c1cccc(/C=C/CCO)c1

{"conformer": "1", "shape": "C1-S2-C4-C5 -76°; C7-C8-C9-C10 -13°; C9-C10-C11-C12 106°; C10-C11-C12-O13 -64°; C11-C12-O13-H27 51°", "delta_e_kcal_per_mol": 0.00}
{"conformer": "2", "shape": "C1-S2-C4-C5 -78°; C7-C8-C9-C10 13°; C9-C10-C11-C12 -122°; C10-C11-C12-O13 -63°; C11-C12-O13-H27 177°", "delta_e_kcal_per_mol": 0.76}
{"conformer": "3", "shape": "C1-S2-C4-C5 -77°; C7-C8-C9-C10 -1°; C9-C10-C11-C12 -121°; C10-C11-C12-O13 -63°; C11-C12-O13-H27 176°", "delta_e_kcal_per_mol": 0.77}
{"conformer": "4", "shape": "C1-S2-C4-C5 -75°; C7-C8-C9-C10 -173°; C9-C10-C11-C12 -117°; C10-C11-C12-O13 -177°; C11-C12-O13-H27 -180°", "delta_e_kcal_per_mol": 0.78}
{"conformer": "5", "shape": "C1-S2-C4-C5 106°; C7-C8-C9-C10 -166°; C9-C10-C11-C12 -122°; C10-C11-C12-O13 -63°; C11-C12-O13-H27 178°", "delta_e_kcal_per_mol": 0.82}